# Computed tautomers (gas phase, 298.15 K, machine-learned potential, ±2 kJ/mol)

tautomer A: tautomer B; ΔH (A to B) (kJ/mol); ΔG (A to B) (kJ/mol)
- c1ccc(NCc2cc[nH]n2)cc1: c1ccc(NCc2ccn[nH]2)cc1; -0.6; 0.3
- c1ccc(NCc2ccn[nH]2)cc1: c1ccc(NCc2cc[nH]n2)cc1; 0.6; -0.3